**Calculated bond dissociation enthalpies (isolated molecules, 298.15 K, from a machine-learned potential, ±3 kJ/mol)**

**CSc1ccc2ccc(C(=O)O)cc2n1**

bond	radicals formed	bond dissociation enthalpy (kJ/mol)
C-S	methyl radical, [CH3] + O=C(O)c1ccc2ccc([S])nc2c1	317.0
C-S	C[S] + O=C(O)c1ccc2cc[c]nc2c1	355.9
C-H	[CH2]Sc1ccc2ccc(C(=O)O)cc2n1 + hydrogen atom, [H]	396.6
C-C	CSc1ccc2cc[c]cc2n1 + O=[C]O	446.2
C-O	CSc1ccc2ccc([C]=O)cc2n1 + hydroxyl radical, [OH]	457.9
O-H	CSc1ccc2ccc(C([O])=O)cc2n1 + hydrogen atom, [H]	458.6
C-H	CSc1c[c]c2ccc(C(=O)O)cc2n1 + hydrogen atom, [H]	471.6
C-H	CSc1ccc2[c]cc(C(=O)O)cc2n1 + hydrogen atom, [H]	473.5
C-H	CSc1[c]cc2ccc(C(=O)O)cc2n1 + hydrogen atom, [H]	475.4
C-H	CSc1ccc2c[c]c(C(=O)O)cc2n1 + hydrogen atom, [H]	479.8
C-H	CSc1ccc2ccc(C(=O)O)[c]c2n1 + hydrogen atom, [H]	484.9

**CSc1ccc2ccc(C(=O)O)nc2c1**

bond	radicals formed	bond dissociation enthalpy (kJ/mol)
C-S	methyl radical, [CH3] + O=C(O)c1ccc2ccc([S])cc2n1	292.0
C-S	C[S] + O=C(O)c1ccc2cc[c]cc2n1	368.2
C-H	[CH2]Sc1ccc2ccc(C(=O)O)nc2c1 + hydrogen atom, [H]	397.2
C-C	CSc1ccc2cc[c]nc2c1 + O=[C]O	426.1
O-H	CSc1ccc2ccc(C([O])=O)nc2c1 + hydrogen atom, [H]	471.8
C-O	CSc1ccc2ccc([C]=O)nc2c1 + hydroxyl radical, [OH]	471.9
C-H	CSc1ccc2[c]cc(C(=O)O)nc2c1 + hydrogen atom, [H]	472.8
C-H	CSc1c[c]c2ccc(C(=O)O)nc2c1 + hydrogen atom, [H]	474.3
C-H	CSc1[c]cc2ccc(C(=O)O)nc2c1 + hydrogen atom, [H]	476.2
C-H	CSc1[c]c2nc(C(=O)O)ccc2cc1 + hydrogen atom, [H]	479.7
C-H	CSc1ccc2c[c]c(C(=O)O)nc2c1 + hydrogen atom, [H]	485.9

**CSc1ccc2ccc(C(C)(C)C)cc2n1**

bond	radicals formed	bond dissociation enthalpy (kJ/mol)
C-S	methyl radical, [CH3] + CC(C)(C)c1ccc2ccc([S])nc2c1	312.8
C-C	CSc1ccc2ccc([C](C)C)cc2n1 + methyl radical, [CH3]	315.6
C-S	C[S] + CC(C)(C)c1ccc2cc[c]nc2c1	353.7
C-H	[CH2]Sc1ccc2ccc(C(C)(C)C)cc2n1 + hydrogen atom, [H]	395.4
C-C	CSc1ccc2cc[c]cc2n1 + tert-butyl radical, C[C](C)C	414.2
C-H	[CH2]C(C)(C)c1ccc2ccc(SC)nc2c1 + hydrogen atom, [H]	426.8
C-H	CSc1ccc2c[c]c(C(C)(C)C)cc2n1 + hydrogen atom, [H]	467.4
C-H	CSc1c[c]c2ccc(C(C)(C)C)cc2n1 + hydrogen atom, [H]	470.3
C-H	CSc1ccc2[c]cc(C(C)(C)C)cc2n1 + hydrogen atom, [H]	470.8
C-H	CSc1ccc2ccc(C(C)(C)C)[c]c2n1 + hydrogen atom, [H]	474.8
C-H	CSc1[c]cc2ccc(C(C)(C)C)cc2n1 + hydrogen atom, [H]	475.3